Conformers, calculated (gas phase, atoms numbered as in the SMILES, hydrogens last, ±0.4 kJ/mol)

**C/C=C(\O)COC(C)=O**

conformer: shape | ΔE (kJ/mol)
1: C2-C3-O4-H14 175°; C2-C3-C5-O6 -109°; C3-C5-O6-C7 -81°; C5-O6-C7-C8 -175°; hydrogen bond O4-H···O9 1.87 Å | 0.00
2: C2-C3-O4-H14 157°; C2-C3-C5-O6 -134°; C3-C5-O6-C7 -180°; C5-O6-C7-C8 179° | 12.58
3: C2-C3-O4-H14 -160°; C2-C3-C5-O6 131°; C3-C5-O6-C7 -93°; C5-O6-C7-C8 176° | 14.43
4: C2-C3-O4-H14 4°; C2-C3-C5-O6 -112°; C3-C5-O6-C7 87°; C5-O6-C7-C8 -177° | 16.07
5: C2-C3-O4-H14 -6°; C2-C3-C5-O6 115°; C3-C5-O6-C7 179°; C5-O6-C7-C8 -179° | 16.77

**NC(O)(CF)CF**

1: H8-N1-C2-O3 52°; N1-C2-O3-H10 -161°; N1-C2-C4-F5 63°; N1-C2-C6-F7 171° | 0.00
2: H8-N1-C2-O3 60°; N1-C2-O3-H10 179°; N1-C2-C4-F5 -171°; N1-C2-C6-F7 173° | 2.93
3: H8-N1-C2-O3 -180°; N1-C2-O3-H10 -59°; N1-C2-C4-F5 65°; N1-C2-C6-F7 58° | 5.87
4: H8-N1-C2-O3 67°; N1-C2-O3-H10 39°; N1-C2-C4-F5 46°; N1-C2-C6-F7 174° | 11.67
5: H8-N1-C2-O3 -59°; N1-C2-O3-H10 179°; N1-C2-C4-F5 58°; N1-C2-C6-F7 -57° | 16.02